Electron affinities of radicals, computed (gas phase, 298.15 K, ±0.5 kcal/mol)

radical,anion,electron affinity (kcal/mol)
[C]#CC(O)C(C)=O,[C-]#CC(O)C(C)=O,81.3
C#C[C](O)C(C)=O,C#C[C-](O)C(C)=O,41.3
C#CC([O])C(C)=O,C#CC([O-])C(C)=O,62.2
C#CC(O)C([CH2])=O,C#CC(O)C([CH2-])=O,56.8
[C]#CCC(=O)C(O)c1ccc(F)cc1,[C-]#CCC(=O)C(O)c1ccc(F)cc1,84.9
C#C[CH]C(=O)C(O)c1ccc(F)cc1,C#C[CH-]C(=O)C(O)c1ccc(F)cc1,61.8
C#CCC(=O)[C](O)c1ccc(F)cc1,C#CCC(=O)[C-](O)c1ccc(F)cc1,45.9
C#CCC(=O)C([O])c1ccc(F)cc1,C#CCC(=O)C([O-])c1ccc(F)cc1,69.5
[C]#CCC(O)C(=O)CP(C)C,[C-]#CCC(O)C(=O)CP(C)C,83.6
C#CC[C](O)C(=O)CP(C)C,C#CC[C-](O)C(=O)CP(C)C,39.2
C#CCC([O])C(=O)CP(C)C,C#CCC([O-])C(=O)CP(C)C,64.8
C#CCC(O)C(=O)[CH]P(C)C,C#CCC(O)C(=O)[CH-]P(C)C,55.0
[C]#CCC(O)C(C)=O,[C-]#CCC(O)C(C)=O,79.9
C#CC[C](O)C(C)=O,C#CC[C-](O)C(C)=O,34.4
C#CCC([O])C(C)=O,C#CCC([O-])C(C)=O,60.0
C#CCC(O)C([CH2])=O,C#CCC(O)C([CH2-])=O,55.9
C=C(C)[C](O)C(=O)CC,C=C(C)[C-](O)C(=O)CC,36.1
C=C(C)C([O])C(=O)CC,C=C(C)C([O-])C(=O)CC,57.3
C=C(C)C(O)C(=O)[CH]C,C=C(C)C(O)C(=O)[CH-]C,49.6
C=C(C)[C](O)C(=O)CC1CC1,C=C(C)[C-](O)C(=O)CC1CC1,36.2
C=C(C)C([O])C(=O)CC1CC1,C=C(C)C([O-])C(=O)CC1CC1,58.6
C=C(C)C(O)C(=O)[CH]C1CC1,C=C(C)C(O)C(=O)[CH-]C1CC1,48.8
C=C(C)[C](O)C(=O)CCC,C=C(C)[C-](O)C(=O)CCC,35.9
C=C(C)C([O])C(=O)CCC,C=C(C)C([O-])C(=O)CCC,57.6
C=C(C)C(O)C(=O)[CH]CC,C=C(C)C(O)C(=O)[CH-]CC,51.3
C=C(C)[C](O)C(=O)CCF,C=C(C)[C-](O)C(=O)CCF,39.1
C=C(C)C([O])C(=O)CCF,C=C(C)C([O-])C(=O)CCF,62.9
C=C(C)C(O)C(=O)[CH]CF,C=C(C)C(O)C(=O)[CH-]CF,62.4